# Reaction enthalpies from bond strengths (computed, isolated molecules, 298.15 K, bond dissociation enthalpies in kJ/mol, from a machine-learned potential, ±3 kJ/mol)

Cc1ccc(CC(CC=O)OC(F)(F)F)cc1 + ClCl (chlorine) → Cc1ccc(CC(Cl)(CC=O)OC(F)(F)F)cc1 + Cl (hydrogen chloride): ΔH -109.2 kJ/mol
  broken: C-H in Cc1ccc(CC(CC=O)OC(F)(F)F)cc1 418.5, Cl-Cl in ClCl (chlorine) 242.0
  formed: C-Cl in Cc1ccc(CC(Cl)(CC=O)OC(F)(F)F)cc1 338.6, H-Cl in Cl (hydrogen chloride) 431.1

CS(=O)(=O)CNC(=O)c1cccc(Br)c1 + O (water) → Oc1cccc(Br)c1 + CS(=O)(=O)CNC=O: ΔH 59.6 kJ/mol
  broken: C-C in CS(=O)(=O)CNC(=O)c1cccc(Br)c1 429.4, O-H in O (water) 496.4
  formed: C-O in Oc1cccc(Br)c1 466.1, C-H in CS(=O)(=O)CNC=O 400.1

CC(=O)OCNC(=O)OCC(C)(C)C + C (methane) → COCC(C)(C)C + CC(=O)OCNC=O: ΔH 112.5 kJ/mol
  broken: O-C in CC(=O)OCNC(=O)OCC(C)(C)C 417.8, C-H in C (methane) 438.0
  formed: O-C in COCC(C)(C)C 347.3, C-H in CC(=O)OCNC=O 396.0

Sc1cscc1Cc1ccccc1 + O (water) → OCc1cscc1S + c1ccccc1 (benzene): ΔH 65.2 kJ/mol
  broken: C-C in Sc1cscc1Cc1ccccc1 386.6, O-H in O (water) 496.4
  formed: C-O in OCc1cscc1S 346.8, C-H in c1ccccc1 (benzene) 471.0